Effects of one substituent (computed, isolated molecules, 298.15 K, from a machine-learned potential, ±0.03 eV)

Bond dissociation enthalpy

substituent: molecule | product | bond dissociation enthalpy (eV)
mercapto: COC(=O)C(C)CS | C[CH]C(=O)OC + [CH2]S | 3.335
methylthio: COC(=O)C(C)CSC | C[CH]C(=O)OC + [CH2]SC | 3.238
cyclopropyl: COC(=O)C(C)CC1CC1 | C[CH]C(=O)OC + [CH2]C1CC1 | 3.471
methoxy: COCC(C)C(=O)OC | [CH2]OC + C[CH]C(=O)OC | 3.441
chloro: COC(=O)C(C)CCl | C[CH]C(=O)OC + [CH2]Cl | 3.505

Deprotonation enthalpy

substituent: molecule | product | deprotonation enthalpy (eV)
4-cyanophenyl: N#Cc1ccc(-c2cc(=O)[nH]c(=O)[nH]2)cc1 | N#Cc1ccc(-c2cc(=O)[nH]c(=O)[n-]2)cc1 | 14.022
acetoxy: CC(=O)Oc1cc(=O)[nH]c(=O)[nH]1 | CC(=O)Oc1cc(=O)[nH]c(=O)[n-]1 | 14.015
isopropenyl: C=C(C)c1cc(=O)[nH]c(=O)[nH]1 | C=C(C)c1cc(=O)[nH]c(=O)[n-]1 | 14.492
aminomethyl: NCc1cc(=O)[nH]c(=O)[nH]1 | NCc1cc(=O)[nH]c(=O)[n-]1 | 14.470
allyl: C=CCc1cc(=O)[nH]c(=O)[nH]1 | C=CCc1cc(=O)[nH]c(=O)[n-]1 | 14.501

Proton affinity

substituent: molecule | product | proton affinity (eV)
phenyl: CC(C)c1cccc(NCc2ccccc2)c1 | CC(C)c1cccc([NH2+]Cc2ccccc2)c1 | 9.751
benzyl: CC(C)c1cccc(NCCc2ccccc2)c1 | CC(C)c1cccc([NH2+]CCc2ccccc2)c1 | 9.839
vinyl: C=CCNc1cccc(C(C)C)c1 | C=CC[NH2+]c1cccc(C(C)C)c1 | 9.654
isopropyl: CC(C)CNc1cccc(C(C)C)c1 | CC(C)C[NH2+]c1cccc(C(C)C)c1 | 9.764
dimethylamino: CC(C)c1cccc(NCN(C)C)c1 | CC(C)c1cccc([NH2+]CN(C)C)c1 | 9.744